Computed positions (Å) and forces (eV/Å, ±0.009), a distorted molecule. Atoms in the order of the SMILES, hydrogens last

O=C/C=N\OC(=O)Cc1cccs1:

Energy above the relaxed shape: 1.525 eV

atom,x (Å),y (Å),z (Å),Fx (eV/Å),Fy (eV/Å),Fz (eV/Å)
O1,-0.090,-4.189,-1.184,1.384,3.510,0.971
C2,0.316,-3.067,-0.775,-1.191,-2.748,0.376
C3,1.324,-2.978,0.384,-4.156,-6.766,-4.877
N4,1.776,-1.992,0.831,3.759,8.160,3.791
O5,1.372,-0.776,0.138,-0.199,-0.855,-0.326
C6,1.769,0.403,0.742,0.857,-1.960,1.107
O7,2.378,0.432,1.766,-0.034,0.379,-0.070
C8,1.296,1.539,-0.064,0.815,-0.257,0.014
C9,-0.118,1.507,-0.208,-7.374,0.766,0.592
C10,-1.187,1.981,0.674,1.830,-2.027,-3.379
C11,-2.539,1.731,0.233,3.726,0.217,-0.054
C12,-2.568,1.124,-0.976,1.794,0.651,1.539
S13,-1.018,0.807,-1.563,1.464,-0.117,-0.232
H14,-0.144,-2.089,-1.018,0.112,-0.570,-0.519
H15,1.601,-3.926,0.820,0.144,-0.106,0.199
H16,1.746,1.532,-1.013,0.797,-0.273,-1.348
H17,1.631,2.419,0.396,0.325,1.228,0.858
H18,-0.912,2.416,1.562,0.287,1.082,2.026
H19,-3.278,2.096,0.837,-2.211,0.489,0.960
H20,-3.398,0.862,-1.495,-2.132,-0.805,-1.629

Bond to hydrogen, length, relaxed length, force on H away from its neighbour:
C2–H14 1.108 1.096 -0.436
C3–H15 1.080 1.082 0.210
C8–H16 1.050 1.091 1.561
C8–H17 1.048 1.086 1.512
C10–H18 1.026 1.080 2.288
C11–H19 1.022 1.078 2.341
C12–H20 1.013 1.077 2.789